Calculated positions (Å), relaxed molecules. Atoms in the order of the SMILES, hydrogens last

**ClC/C(=C\c1ccc(Cl)cc1)C1CC1**

Bonds of each atom but hydrogen, with their lengths:
Cl1: C2 1.80
C2: Cl1 1.80, C3 1.50, H15 1.08, H16 1.09
C3: C2 1.50, C4 1.34, C12 1.49
C4: C3 1.34, C5 1.47, H17 1.09
C5: C4 1.47, C6 1.39, C11 1.40
C6: C5 1.39, C7 1.39, H18 1.08
C7: C6 1.39, C8 1.39, H19 1.08
C8: C7 1.39, Cl9 1.73, C10 1.39
Cl9: C8 1.73
C10: C8 1.39, C11 1.39, H20 1.08
C11: C5 1.40, C10 1.39, H21 1.08
C12: C3 1.49, C13 1.50, C14 1.51, H22 1.08
C13: C12 1.50, C14 1.51, H23 1.08, H24 1.08
C14: C12 1.51, C13 1.51, H25 1.08, H26 1.08

Double bond: C3=C4
Aromatic bonds: C5:C6, C5:C11, C6:C7, C7:C8, C8:C10, C10:C11

26
ClC/C(=C\c1ccc(Cl)cc1)C1CC1
Cl -3.23 -0.67 0.36
C -1.69 -0.99 -0.51
C -0.95 0.28 -0.79
C 0.14 0.66 -0.11
C 0.77 -0.01 1.04
C 2.16 -0.03 1.12
C 2.81 -0.65 2.18
C 2.06 -1.24 3.19
Cl 2.86 -2.01 4.52
C 0.67 -1.20 3.15
C 0.03 -0.59 2.08
C -1.50 1.07 -1.93
C -0.63 1.94 -2.78
C -1.17 0.65 -3.34
H -1.12 -1.68 0.10
H -1.98 -1.47 -1.44
H 0.64 1.57 -0.44
H 2.75 0.43 0.34
H 3.89 -0.67 2.24
H 0.10 -1.64 3.96
H -1.05 -0.53 2.07
H -2.51 1.42 -1.77
H 0.43 1.97 -2.57
H -1.04 2.87 -3.14
H -1.96 0.70 -4.08
H -0.47 -0.16 -3.46

**CS(=O)(=O)CC(=O)/N=C\C(N)=O**

Bonds of each atom but hydrogen, with their lengths:
C1: S2 1.75, H13 1.08, H14 1.08, H15 1.09
S2: C1 1.75, O3 1.43, O4 1.44, C5 1.77
O3: S2 1.43
O4: S2 1.44
C5: S2 1.77, C6 1.52, H16 1.10, H17 1.09
C6: C5 1.52, O7 1.20, N8 1.39
O7: C6 1.20
N8: C6 1.39, C9 1.27
C9: N8 1.27, C10 1.51, H18 1.08
C10: C9 1.51, N11 1.34, O12 1.22
N11: C10 1.34, H19 1.00, H20 1.01
O12: C10 1.22

Double bonds: S2=O3, S2=O4, C6=O7, N8=C9, C10=O12

20
CS(=O)(=O)CC(=O)/N=C\C(N)=O
C -0.32 -2.61 -0.22
S 0.50 -1.64 0.99
O 0.83 -2.46 2.11
O 1.55 -0.90 0.33
C -0.70 -0.45 1.53
C -1.08 0.53 0.43
O -1.72 0.19 -0.53
N -0.75 1.85 0.73
C -0.09 2.64 -0.02
C 0.51 2.38 -1.38
N 1.23 1.26 -1.57
O 0.30 3.24 -2.22
H -0.72 -1.97 -0.99
H 0.43 -3.29 -0.61
H -1.12 -3.17 0.27
H -1.59 -1.00 1.86
H -0.23 0.04 2.38
H -0.02 3.68 0.28
H 1.60 1.11 -2.49
H 1.39 0.57 -0.85